## Computed geometry and vibrations of C=C(C)N[C@H](C(=O)O)C(=O)OC, C7H11NO4 (isolated molecules, Å, at the energy minimum)

23
C7H11NO4
C 3.75 0.86 0.85
C -2.66 0.59 -0.09
H -3.73 0.61 0.03
H -2.29 -2.22 1.40
C 1.60 0.10 0.37
H -0.27 -0.56 -2.05
O 1.91 -1.03 0.66
H -2.48 -2.60 -0.30
H -0.18 -1.45 0.42
C -2.67 -1.84 0.46
H -2.17 1.51 -0.37
N -0.61 -0.69 -0.09
H 4.21 0.16 0.15
C 0.28 1.13 -1.50
C -2.00 -0.56 0.09
H -0.16 1.27 0.58
O 2.41 1.15 0.43
H 4.26 1.81 0.84
O 0.02 0.26 -2.48
O 0.55 2.28 -1.68
H 3.74 0.43 1.84
C 0.21 0.49 -0.09
H -3.74 -1.70 0.55

Harmonic vibrations (cm^-1): 34, 64, 77, 89, 109, 131, 148, 176, 194, 275, 294, 329, 356, 406, 483, 518, 588, 614, 648, 681, 720, 738, 775, 816, 842, 894, 924, 957, 1016, 1043, 1048, 1074, 1176, 1186, 1218, 1222, 1255, 1298, 1314, 1363, 1400, 1423, 1456, 1481, 1489, 1499, 1499, 1506, 1512, 1710, 1789, 1855, 3037, 3046, 3072, 3099, 3153, 3158, 3170, 3193, 3261, 3550, 3605
Zero-point energy: 485 kJ/mol
Entropy at 298.15 K (vibrations below 60 cm^-1 counted as 60): 476.0 J/(mol K)
Rotational constants (GHz): 1.387, 0.640, 0.508